Computed electron affinities of radicals (gas phase, 298.15 K, ±0.5 kcal/mol)

{"radical": "[NH]CCC=NCc1ccccc1", "anion": "[NH-]CCC=NCc1ccccc1", "electron_affinity_kcal_per_mol": 24.2}
{"radical": "[NH]CCC=NCCO", "anion": "[NH-]CCC=NCCO", "electron_affinity_kcal_per_mol": 24.5}
{"radical": "[NH]CC=NCC1CC1", "anion": "[NH-]CC=NCC1CC1", "electron_affinity_kcal_per_mol": 24.7}
{"radical": "[NH]CC=NCCN", "anion": "[NH-]CC=NCCN", "electron_affinity_kcal_per_mol": 26.1}
{"radical": "[NH]CCN=CCN", "anion": "[NH-]CCN=CCN", "electron_affinity_kcal_per_mol": 27.0}
{"radical": "[NH]CC=NCCO", "anion": "[NH-]CC=NCCO", "electron_affinity_kcal_per_mol": 28.9}
{"radical": "[NH]CCN=CCCN", "anion": "[NH-]CCN=CCCN", "electron_affinity_kcal_per_mol": 29.7}
{"radical": "[NH]CCC=NCC(F)(F)F", "anion": "[NH-]CCC=NCC(F)(F)F", "electron_affinity_kcal_per_mol": 29.9}
{"radical": "[NH]CCC=NCCN", "anion": "[NH-]CCC=NCCN", "electron_affinity_kcal_per_mol": 30.1}
{"radical": "[NH]CC=NCC(F)(F)F", "anion": "[NH-]CC=NCC(F)(F)F", "electron_affinity_kcal_per_mol": 32.4}
{"radical": "[NH]CC=NCC(N)=O", "anion": "[NH-]CC=NCC(N)=O", "electron_affinity_kcal_per_mol": 37.8}
{"radical": "NC(=O)[CH]N=CCC1CC1", "anion": "NC(=O)[CH-]N=CCC1CC1", "electron_affinity_kcal_per_mol": 38.4}
{"radical": "NCC=N[CH]C(N)=O", "anion": "NCC=N[CH-]C(N)=O", "electron_affinity_kcal_per_mol": 40.6}
{"radical": "NC(=O)[CH]N=CCC(F)(F)F", "anion": "NC(=O)[CH-]N=CCC(F)(F)F", "electron_affinity_kcal_per_mol": 47.3}
{"radical": "NCC=NCC[O]", "anion": "NCC=NCC[O-]", "electron_affinity_kcal_per_mol": 52.3}
{"radical": "NCCC=NCC[O]", "anion": "NCCC=NCC[O-]", "electron_affinity_kcal_per_mol": 56.0}
{"radical": "[NH]C(=O)CN=CCC1CC1", "anion": "[NH-]C(=O)CN=CCC1CC1", "electron_affinity_kcal_per_mol": 68.3}
{"radical": "[NH]C(=O)CN=CCN", "anion": "[NH-]C(=O)CN=CCN", "electron_affinity_kcal_per_mol": 70.0}
{"radical": "[NH]C(=O)CN=CCC(F)(F)F", "anion": "[NH-]C(=O)CN=CCC(F)(F)F", "electron_affinity_kcal_per_mol": 76.0}